Acidities, computed (isolated molecules, 298.15 K, ±1.8 kJ/mol):

**CC(C)c1nc(N)cs1**

ion formed: atom | deprotonation enthalpy (kJ/mol)
CC(C)c1nc([NH-])cs1: N | 1538

**C=C(C)C(C)N**

C=C(C)C(C)[NH-]: N | 1637

**O=CCN=CCCl**

O=C[CH-]N=CCCl: C | 1419